Enthalpies of isomers, computed (gas phase, 298.15 K)

**C6H10ClN (±0.8 kJ/mol)**

| isomer | ΔH relative to the lowest isomer listed (kJ/mol) |
| --- | --- |
| N[C@H]1CCC=C[C@@H]1Cl | 0 |
| N[C@H]1CCC=C[C@H]1Cl | 2 |

**C5H9NO3S (±0.8 kJ/mol)**

| isomer | ΔH relative to the lowest isomer listed (kJ/mol) |
| --- | --- |
| CS(=O)(=O)C/C=N/CC=O | 0 |
| CS(=O)(=O)C/C=N\CC=O | 19 |

**C11H16N2O (±1 kJ/mol)**

| isomer | ΔH relative to the lowest isomer listed (kJ/mol) |
| --- | --- |
| c1noc2c1C[C@H]1CCNCC[C@@H]1C2 | 0 |
| c1noc2c1C[C@H]1CCNCC[C@H]1C2 | 4 |

**C11H11NO3 (±1 kJ/mol)**

| isomer | ΔH relative to the lowest isomer listed (kJ/mol) |
| --- | --- |
| CC(=O)/C=C(\C)c1ccc([N+](=O)[O-])cc1 | 0 |
| CC(=O)/C=C(/C)c1ccc([N+](=O)[O-])cc1 | 7 |

**C12H16N8O2S (±1.4 kJ/mol)**

| isomer | ΔH relative to the lowest isomer listed (kJ/mol) |
| --- | --- |
| C=Cc1nsc(Nc2nnnn2C(=O)O[C@H]2CCNC[C@H]2C)n1 | 0 |
| C=Cc1nsc(Nc2nnnn2C(=O)O[C@H]2CCNC[C@@H]2C)n1 | 3 |

**C12H13NO (±1 kJ/mol)**

| isomer | ΔH relative to the lowest isomer listed (kJ/mol) |
| --- | --- |
| C=C/C=C/c1cccc(NC(C)=O)c1 | 0 |
| C=C/C=C\c1cccc(NC(C)=O)c1 | 12 |

**C11H23N3O2 (±1.1 kJ/mol)**

| isomer | ΔH relative to the lowest isomer listed (kJ/mol) |
| --- | --- |
| C[C@H]1CC[C@@H](OCC2NCCN2)[C@@H](NO)C1 | 0 |
| C[C@H]1CC[C@H](OCC2NCCN2)[C@@H](NO)C1 | 2 |
| C[C@H]1CC[C@H](OCC2NCCN2)[C@H](NO)C1 | 11 |
| C[C@H]1CC[C@@H](OCC2NCCN2)[C@H](NO)C1 | 21 |

**C18H12 (±3 kJ/mol)**

| isomer | ΔH relative to the lowest isomer listed (kJ/mol) |
| --- | --- |
| C(#Cc1cccc2ccccc12)c1ccccc1 | 0 |
| C(#Cc1ccc2ccccc2c1)c1ccccc1 | 4 |